Deprotonation enthalpies (computed, isolated molecules, 298.15 K, ±0.6 kcal/mol):

CC(=O)NC1CCC(=O)C(C2CC2)C1

ion formed,atom,deprotonation enthalpy (kcal/mol)
CC(=O)[N-]C1CCC(=O)C(C2CC2)C1,N,351.8
CC(=O)NC1CCC(=O)[C-](C2CC2)C1,C,356.1
CC(=O)NC1C[CH-]C(=O)C(C2CC2)C1,C,361.2
[CH2-]C(=O)NC1CCC(=O)C(C2CC2)C1,C,371.4

CCNC(=O)C(N)S(C)(=O)=O

ion formed,atom,deprotonation enthalpy (kcal/mol)
CC[N-]C(=O)C(N)S(C)(=O)=O,N,344.0
CCNC(=O)[C-](N)S(C)(=O)=O,C,349.2
[CH2-]S(=O)(=O)C(N)C(=O)NCC,C,360.7